Geometry (computed, isolated molecules, Å, at the energy minimum)

45
C15H25N3S2
H -1.4732 -0.1805 -3.8096
C -0.6710 0.8358 4.0479
H 2.5869 -2.5399 -1.7039
H 0.0584 1.8993 -1.3423
S 1.4594 2.4085 2.9967
H 2.0992 -0.7595 -0.0792
H -0.5770 0.0761 4.8279
H 3.4508 -1.0826 -2.1610
C 0.3519 -2.1197 -3.3252
H -2.6520 0.2318 3.4880
C -0.6277 -0.7464 0.1807
H -1.4382 -1.9029 -2.1687
H -2.1810 1.7030 -2.6047
C 0.2137 -1.3236 -0.9638
H 1.7466 -0.5579 -3.8611
N 1.4042 -0.0796 3.0757
H 0.4114 -3.1636 -3.0032
C 0.6838 0.9604 3.4244
S -1.9100 1.3108 1.5431
C -0.9063 0.0164 -2.8958
N 2.7465 1.5501 2.3492
H 2.3513 -2.1774 -4.1275
H -2.1085 1.9891 5.1579
C -0.6197 0.7694 0.3569
C -1.7320 0.9239 -1.9863
H 0.3478 1.0755 0.7543
H -0.2504 -1.1831 1.1071
C -1.1488 2.1420 4.6661
H -0.0172 0.5709 -3.2083
C 1.6213 -0.7361 -1.0615
H 0.3500 -2.3821 -0.7073
C 1.7713 -1.5644 -3.4359
C 2.4547 -1.5182 -2.0729
N 2.5573 0.2898 2.4703
H -1.6607 -1.0871 0.0672
C -0.8979 1.6054 -0.9047
H -2.5637 0.3739 -1.5382
H -0.1322 -2.1176 -4.3048
H -0.4416 2.5117 5.4073
H -1.3923 -0.7199 2.7178
H -1.3804 2.5369 -0.5995
C -1.6711 0.2881 3.0150
H -1.2842 2.9026 3.8967
H 1.5784 0.3136 -1.3648
C -0.5077 -1.3430 -2.3200

Structure: C[C@@H](CS[C@@H]1CCC[C@H]2CCCC[C@H]2C1)c1nnns1